## Geometry and vibrations, calculated (gas phase, Å, at the energy minimum)

### CSSCCCO, C4H10OS2

17
CSSCCCO C4H10OS2
C 2.5194 -1.1110 -1.9253
S 1.0313 -0.0965 -2.0854
S -0.3333 -1.1568 -1.0157
C -0.0354 -0.6077 0.6907
C -0.3329 0.8621 0.9402
C -1.7913 1.2138 0.7578
O -2.5433 0.4262 1.6760
H 2.8371 -1.1689 -0.8875
H 3.2937 -0.6166 -2.5104
H 2.3390 -2.1063 -2.3210
H -0.6967 -1.2371 1.2873
H 0.9931 -0.8490 0.9548
H -0.0373 1.1040 1.9634
H 0.2701 1.4764 0.2693
H -1.9385 2.2786 0.9545
H -2.1000 1.0038 -0.2690
H -3.4748 0.5848 1.5203

Harmonic vibrations (cm^-1): 36, 55, 86, 145, 176, 192, 252, 265, 294, 391, 511, 524, 654, 715, 789, 886, 933, 972, 975, 1061, 1068, 1097, 1162, 1231, 1269, 1303, 1333, 1347, 1392, 1452, 1464, 1469, 1479, 1485, 1527, 3019, 3039, 3046, 3058, 3064, 3091, 3114, 3138, 3153, 3863
Zero-point energy: 88.0 kcal/mol
Entropy at 298.15 K (vibrations below 60 cm^-1 counted as 60): 413.0 J/(mol K)
Rotational constants (GHz): 4.151, 0.823, 0.803

### CC[C@@H](C#N)C=O, C5H7NO

14
CC[C@@H](C#N)C=O C5H7NO
C 0.1546 1.4165 0.7687
C 0.9665 0.3236 0.0902
C 0.1242 -0.8914 -0.3072
C -0.5923 -1.4750 0.8290
N -1.1806 -1.9138 1.7226
C -0.8659 -0.5927 -1.4325
O -0.7416 0.3444 -2.1740
H -0.3181 1.0469 1.6780
H 0.7981 2.2503 1.0404
H -0.6213 1.7951 0.1059
H 1.7651 -0.0181 0.7478
H 1.4269 0.7048 -0.8196
H 0.7763 -1.6768 -0.7054
H -1.6918 -1.3140 -1.5440

Harmonic vibrations (cm^-1): 87, 105, 149, 204, 210, 290, 359, 513, 542, 652, 757, 800, 935, 958, 1001, 1089, 1135, 1153, 1272, 1286, 1337, 1382, 1421, 1428, 1489, 1511, 1517, 1790, 2293, 2963, 3026, 3050, 3068, 3111, 3131, 3136
Zero-point energy: 70.3 kcal/mol
Entropy at 298.15 K (vibrations below 60 cm^-1 counted as 60): 361.8 J/(mol K)
Rotational constants (GHz): 3.412, 2.270, 1.620